## Enthalpies of isomers (calculated, gas phase, 298.15 K)

### C7H15NS (±1.7 kJ/mol)

| isomer | enthalpy above the lowest of these (kJ/mol) |
| --- | --- |
| C[C@@]1(S)CCCCCN1 | 25 |
| NC[C@H]1CC[C@H](S)CC1 | 0 |
| CN(C)CSCC1CC1 | 163 |
| CS[C@@H]1CCC[C@H](N)C1 | 3 |
| CN(C)[C@@H]1CCCSC1 | 62 |
| CS[C@H]1CC[C@H](N)CC1 | 2 |

### C15H16N4O (±4 kJ/mol)

| isomer | enthalpy above the lowest of these (kJ/mol) |
| --- | --- |
| CN(C)c1ncn(COc2cccc3ccccc23)n1 | 0 |
| CC(C)c1ccc(CNc2ncco2)c2ccnnc12 | 52 |
| CN(C)c1cccc2c(NCc3ccon3)cncc12 | 132 |

### C10H12O4S (±1 kJ/mol)

| isomer | enthalpy above the lowest of these (kJ/mol) |
| --- | --- |
| C[S@@](=O)[C@@H](O)C(=O)COc1ccccc1 | 1 |
| C[S@@](=O)[C@H](O)C(=O)COc1ccccc1 | 0 |